Enthalpies of isomers (calculated, gas phase, 298.15 K)

C7H15N (±0.8 kJ/mol):

| isomer | relative enthalpy (kJ/mol) |
| --- | --- |
| C[C@@H]1CC[C@@H]1N(C)C | 5 |
| C[C@@H]1CC[C@H]1N(C)C | 0 |

C8H11NO3 (±0.9 kJ/mol):

| isomer | relative enthalpy (kJ/mol) |
| --- | --- |
| C=CC/C(O)=C\C(=O)CC(N)=O | 38 |
| C=CC/C(O)=C/C(=O)CC(N)=O | 0 |

C14H23N3OS2 (±4 kJ/mol):

| isomer | relative enthalpy (kJ/mol) |
| --- | --- |
| CCOc1nc(N(C)[C@H]2C[C@H]3CCNC[C@H]3C2)c(S)s1 | 72 |
| CC(C)(C)[C@@]12CCS[C@@H]1O[C@@H](CNc1ncns1)CC2 | 0 |

C6H9BrO3 (±0.8 kJ/mol):

| isomer | relative enthalpy (kJ/mol) |
| --- | --- |
| COC(=O)[C@@H]1COC[C@@H]1Br | 3 |
| COC(=O)[C@@H]1COC[C@H]1Br | 0 |

C5H4BrNO3 (±1.9 kJ/mol):

| isomer | relative enthalpy (kJ/mol) |
| --- | --- |
| O=C(O)Cc1cc(Br)no1 | 43 |
| COC(=O)c1nc(Br)co1 | 8 |
| COC(=O)c1coc(Br)n1 | 0 |

C5H5F3S (±1.7 kJ/mol):

| isomer | relative enthalpy (kJ/mol) |
| --- | --- |
| CSC1=C[C@@H]1C(F)(F)F | 120 |
| FC(F)(F)C1=C[C@@H](S)C1 | 44 |
| FC(F)(F)[C@@H]1C=C(S)C1 | 21 |
| C=C(/C=C/S)C(F)(F)F | 0 |

C13H19N5O4Si (±1.4 kJ/mol):

| isomer | relative enthalpy (kJ/mol) |
| --- | --- |
| COC[Si@@](C)(CN(O)/C=C/c1ccccc1)N(O)c1nnon1 | 4 |
| COC[Si@@](C)(CN(O)/C=C\c1ccccc1)N(O)c1nnon1 | 0 |

C9H7N3O (±1 kJ/mol):

| isomer | relative enthalpy (kJ/mol) |
| --- | --- |
| N#CCC(=O)/N=C\c1ccncc1 | 11 |
| N#CCC(=O)/N=C/c1ccncc1 | 0 |